Electron affinities of radicals, computed (isolated molecules, 298.15 K, ±2 kJ/mol):

radical	anion	electron affinity (kJ/mol)
NC[CH]C(=O)NCCO	NC[CH-]C(=O)NCCO	195
NCCC(=O)[N]CCO	NCCC(=O)[N-]CCO	308
NCCC(=O)NCC[O]	NCCC(=O)NCC[O-]	242